Computed acidities (gas phase, 298.15 K, ±2 kJ/mol):

**O=C(O)C1CC(=O)N(C(=O)O)C1**

| ion formed | atom | deprotonation enthalpy (kJ/mol) |
| --- | --- | --- |
| O=C([O-])C1CC(=O)N(C(=O)O)C1 | O | 1368 |
| O=C(O)C1CC(=O)N(C(=O)[O-])C1 | O | 1414 |
| O=C(O)C1[CH-]C(=O)N(C(=O)O)C1 | C | 1433 |
| O=C(O)[C-]1CC(=O)N(C(=O)O)C1 | C | 1454 |

**CSC(CCCc1ccccc1)CC(C)=O**

| ion formed | atom | deprotonation enthalpy (kJ/mol) |
| --- | --- | --- |
| CSC([CH-]C(C)=O)CCCc1ccccc1 | C | 1476 |
| [CH2-]C(=O)CC(CCCc1ccccc1)SC | C | 1485 |

**COC(=O)CCC(C)C(=O)O**

| ion formed | atom | deprotonation enthalpy (kJ/mol) |
| --- | --- | --- |
| COC(=O)CCC(C)C(=O)[O-] | O | 1430 |
| COC(=O)[CH-]CC(C)C(=O)O | C | 1473 |
| COC(=O)CC[C-](C)C(=O)O | C | 1531 |

**CC(=O)OC1CC(C(C)=O)OC1=O**

| ion formed | atom | deprotonation enthalpy (kJ/mol) |
| --- | --- | --- |
| [CH2-]C(=O)C1CC(OC(C)=O)C(=O)O1 | C | 1467 |
| CC(=O)OC1C[C-](C(C)=O)OC1=O | C | 1481 |
| [CH2-]C(=O)OC1CC(C(C)=O)OC1=O | C | 1488 |
| CC(=O)O[C-]1CC(C(C)=O)OC1=O | C | 1494 |

**O=CCOCC=O**

| ion formed | atom | deprotonation enthalpy (kJ/mol) |
| --- | --- | --- |
| O=C[CH-]OCC=O | C | 1467 |

**CC(=O)NCNc1cccc(NC(C)=O)c1**

| ion formed | atom | deprotonation enthalpy (kJ/mol) |
| --- | --- | --- |
| CC(=O)[N-]c1cccc(NCNC(C)=O)c1 | N | 1444 |
| CC(=O)[N-]CNc1cccc(NC(C)=O)c1 | N | 1449 |
| CC(=O)NC[N-]c1cccc(NC(C)=O)c1 | N | 1471 |
| [CH2-]C(=O)Nc1cccc(NCNC(C)=O)c1 | C | 1499 |
| [CH2-]C(=O)NCNc1cccc(NC(C)=O)c1 | C | 1526 |

**OCCC1OCCO1**

| ion formed | atom | deprotonation enthalpy (kJ/mol) |
| --- | --- | --- |
| [O-]CCC1OCCO1 | O | 1566 |

**CC(C)(C)CC(=O)Nc1cccc(Cl)c1**

| ion formed | atom | deprotonation enthalpy (kJ/mol) |
| --- | --- | --- |
| CC(C)(C)CC(=O)[N-]c1cccc(Cl)c1 | N | 1430 |
| CC(C)(C)[CH-]C(=O)Nc1cccc(Cl)c1 | C | 1507 |

**C=Cc1csc(S)n1**

| ion formed | atom | deprotonation enthalpy (kJ/mol) |
| --- | --- | --- |
| C=Cc1csc([S-])n1 | S | 1373 |

**CC(=O)Nc1cccc(C)c1NC(C)=O**

| ion formed | atom | deprotonation enthalpy (kJ/mol) |
| --- | --- | --- |
| CC(=O)[N-]c1c(C)cccc1NC(C)=O | N | 1410 |
| CC(=O)[N-]c1cccc(C)c1NC(C)=O | N | 1414 |
| [CH2-]C(=O)Nc1c(C)cccc1NC(C)=O | C | 1488 |
| [CH2-]C(=O)Nc1cccc(C)c1NC(C)=O | C | 1491 |